Conformers (computed, gas phase, atoms numbered as in the SMILES, hydrogens last, ±0.4 kJ/mol):

**O=[N+]([O-])[C@@H]1C[C@@H]2CCC[C@H](OCc3ccncc3)[C@@]21Cl**

conformer: shape, energy above the lowest (kJ/mol)
- 1: O1-N2-C4-C5 149°; C9-C10-O11-C12 93°; C10-O11-C12-C13 -173°; O11-C12-C13-C14 93°, 0.0
- 2: O1-N2-C4-C5 158°; C9-C10-O11-C12 61°; C10-O11-C12-C13 55°; O11-C12-C13-C14 -127°, 3.3
- 3: O1-N2-C4-C5 -31°; C9-C10-O11-C12 90°; C10-O11-C12-C13 -169°; O11-C12-C13-C14 -67°, 4.6
- 4: O1-N2-C4-C5 -25°; C9-C10-O11-C12 103°; C10-O11-C12-C13 -71°; O11-C12-C13-C14 -66°, 8.9

**O=[N+]([O-])[C@@H]1C[C@@H]2CCC[C@H](OCc3ccncc3)[C@]21Cl**

- 1: O1-N2-C4-C5 7°; C9-C10-O11-C12 173°; C10-O11-C12-C13 -62°; O11-C12-C13-C14 -44°; C5 on C6 equatorial; O11 on C10 equatorial; Cl20 on C19 axial; C4 on C19 equatorial, 0.0
- 2: O1-N2-C4-C5 172°; C9-C10-O11-C12 88°; C10-O11-C12-C13 68°; O11-C12-C13-C14 -141°; C5 on C6 equatorial; O11 on C10 equatorial; Cl20 on C19 axial; C4 on C19 equatorial, 5.3
- 3: O1-N2-C4-C5 169°; C9-C10-O11-C12 154°; C10-O11-C12-C13 169°; O11-C12-C13-C14 117°; C5 on C6 equatorial; O11 on C10 equatorial; Cl20 on C19 axial; C4 on C19 equatorial, 6.4
- 4: O1-N2-C4-C5 -176°; C9-C10-O11-C12 168°; C10-O11-C12-C13 -170°; O11-C12-C13-C14 11°; C5 on C6 equatorial; O11 on C10 equatorial; Cl20 on C19 axial; C4 on C19 equatorial, 6.8